# Computed tautomers (isolated molecules, 298.15 K, from a machine-learned potential, ±3 kJ/mol)

tautomer A: tautomer B; ΔH (A to B) (kJ/mol); ΔG (A to B) (kJ/mol); B at equilibrium (%)
- O=C(Oc1cccc2c1C(=CNO)C=N2)c1cocn1: O=C(Oc1cccc2[nH]cc(C=NO)c12)c1cocn1; -60.2; -61.1; >99
- O=NCc1c[nH]c2cccc(OC(=O)c3cocn3)c12: O=C(Oc1cccc2[nH]cc(C=NO)c12)c1cocn1; -72.8; -70.6; >99
- OC(Oc1ccccc1)=C1CC2CCCNC2C1: O=C(Oc1ccccc1)C1CC2CCCNC2C1; -91.3; -88.8; >99
- OC(Oc1ccccc1)=C1CCC2CCCCC2C1: O=C(Oc1ccccc1)C1CCC2CCCCC2C1; -115.1; -113.5; >99
- OC(Oc1ccccc1)=C1CCCCO1: O=C(Oc1ccccc1)C1CCCCO1; -81.8; -81.6; >99